## Geometry (calculated, isolated molecules, Å, at the energy minimum)

### CC(=O)CCC(F)F, C5H8F2O

Rotational constants (GHz): 4.207, 1.044, 0.993

16
CC(=O)CCC(F)F
H -0.441 -0.660 -2.268
H -2.079 -0.722 0.299
F -1.126 -2.328 -0.388
H 2.366 1.508 1.073
C 0.377 0.779 0.783
C 0.583 -0.021 -0.485
C -0.681 -0.210 -1.306
H 1.330 1.575 2.520
H 2.007 0.030 1.947
H -1.163 0.750 -1.485
H 1.342 0.495 -1.078
F -2.732 -1.322 -1.482
H 1.022 -0.985 -0.218
C 1.593 0.992 1.644
O -0.709 1.227 1.083
C -1.688 -1.107 -0.638

### CC(=O)CCC=O, C5H8O2

Rotational constants (GHz): 4.282, 1.890, 1.750

15
CC(=O)CCC=O
C -0.633 -0.638 1.337
H 0.379 0.646 -2.335
H 1.960 1.356 -1.929
O -0.654 -2.000 -0.630
C -0.683 -1.933 0.575
H 0.442 2.226 -1.568
C -0.493 0.550 0.410
C 0.860 0.566 -0.277
H -0.755 -2.850 1.184
H -0.577 1.485 0.970
H 0.213 -0.696 2.026
H -1.281 0.552 -0.342
H -1.534 -0.574 1.951
C 0.928 1.251 -1.612
O 1.830 0.060 0.242

### CC(=O)CCCBr, C5H9BrO

Rotational constants (GHz): 3.337, 0.796, 0.737

16
CC(=O)CCCBr
H 0.398 0.025 -1.360
C 0.152 0.630 -0.485
C 1.675 -0.749 1.013
C -1.165 0.148 0.085
H -3.198 -0.298 -0.391
C -2.259 -0.134 -0.910
H 2.491 -0.707 1.726
H 2.162 1.115 0.082
O -1.329 -0.003 1.277
H -0.021 1.642 -0.861
H -1.996 -1.025 -1.480
H 0.834 -1.278 1.445
H -2.356 0.686 -1.621
Br 2.327 -1.885 -0.437
H 0.994 1.205 1.398
C 1.290 0.629 0.519

### CC(=O)CCCC#N, C6H9NO

Rotational constants (GHz): 3.371, 1.226, 1.093

17
CC(=O)CCCC#N
H 0.237 -1.738 1.069
H 1.937 -1.751 1.517
C 1.215 0.177 0.839
O -1.546 -0.012 1.184
N 1.833 -2.210 -1.598
H -2.036 0.368 -1.807
H -3.211 0.777 -0.535
C -1.205 0.518 0.148
C -2.202 0.943 -0.896
C 1.569 -1.858 -0.528
H 0.463 0.448 -1.178
C 0.252 0.792 -0.162
C 1.220 -1.354 0.801
H 0.939 0.483 1.846
H 0.374 1.878 -0.189
H -2.060 1.993 -1.149
H 2.221 0.544 0.640

### CC(=O)CCCC(N)=O, C6H11NO2

Rotational constants (GHz): 3.161, 0.999, 0.854

20
CC(=O)CCCC(N)=O
C 0.488 -0.780 -1.335
H 2.143 0.675 -0.019
H -2.620 1.309 0.054
C 1.815 -1.214 -0.744
H -1.840 2.889 0.345
O 2.160 -2.383 -0.735
H 0.369 -0.548 1.459
H -1.396 -0.577 1.599
H 0.342 -1.360 -2.244
C -0.664 -1.066 -0.371
C -0.586 1.195 0.709
C -0.563 -0.294 0.955
H 0.515 0.276 -1.601
H -0.680 -2.132 -0.148
N 2.574 -0.213 -0.228
C -1.932 1.865 0.691
H 3.396 -0.486 0.281
H -2.349 1.851 1.699
O 0.437 1.819 0.497
H -1.608 -0.826 -0.863

### CC(=O)CCCC1CC1, C8H14O

Rotational constants (GHz): 3.749, 0.719, 0.672

23
CC(=O)CCCC1CC1
C -1.231 -2.780 -1.201
H 0.050 2.727 0.739
H 3.489 1.695 1.828
H 0.470 -0.858 -0.425
H -2.736 -2.596 0.428
H -1.905 -3.347 -1.824
C -0.760 0.832 0.066
H -1.619 1.361 -0.352
H -0.120 0.026 -1.826
H -1.017 -2.303 0.960
O 1.432 0.245 1.720
C -1.729 -2.329 0.147
C -1.531 -1.330 -0.957
C 1.528 1.274 1.087
H -1.059 0.452 1.043
C 2.788 2.102 1.107
C 0.388 1.811 0.245
H 0.793 2.131 -0.720
H -0.191 -3.063 -1.280
C -0.402 -0.344 -0.835
H -2.433 -0.947 -1.418
H 3.239 2.100 0.115
H 2.556 3.139 1.353